Conformers of O=C(CF)C1CC1 (computed, gas phase, atoms numbered as in the SMILES, hydrogens last, ±0.1 kcal/mol):

conformer: shape | relative energy (kcal/mol)
1: O1-C2-C3-F4 179°; O1-C2-C5-C6 33° | 0.00
2: O1-C2-C3-F4 1°; O1-C2-C5-C6 33° | 1.42